## Computed conformers (isolated molecules, atoms numbered as in the SMILES, hydrogens last, ±0.1 kcal/mol)

### CP(C)C(C)(C)c1cccc2c([N+](=O)[O-])cc(NO)nc12

conformer: shape | energy above the lowest (kcal/mol)
- 1: C1-P2-C4-C5 -25°; P2-C4-C7-C8 125°; C11-C12-N13-O14 -142°; C16-C17-N18-O19 -169°; C17-N18-O19-H39 6°; hydrogen bond O19-H···N20 2.01 Å | 0.00
- 2: C1-P2-C4-C5 -163°; P2-C4-C7-C8 129°; C11-C12-N13-O14 -143°; C16-C17-N18-O19 167°; C17-N18-O19-H39 39° | 0.50
- 3: C1-P2-C4-C5 -27°; P2-C4-C7-C8 121°; C11-C12-N13-O14 138°; C16-C17-N18-O19 -32°; C17-N18-O19-H39 125° | 1.38
- 4: C1-P2-C4-C5 26°; P2-C4-C7-C8 -121°; C11-C12-N13-O14 139°; C16-C17-N18-O19 -37°; C17-N18-O19-H39 125° | 1.88
- 5: C1-P2-C4-C5 69°; P2-C4-C7-C8 94°; C11-C12-N13-O14 47°; C16-C17-N18-O19 -33°; C17-N18-O19-H39 126° | 2.59

### CP(C)[C@@](C)(/C=N\O)c1nnsn1

- 1: C1-P2-C4-C5 74°; P2-C4-C6-N7 172°; C6-N7-O8-H24 -177°; P2-C4-C9-N10 -80° | 0.00
- 2: C1-P2-C4-C5 95°; P2-C4-C6-N7 -55°; C6-N7-O8-H24 178°; P2-C4-C9-N10 -79° | 0.72
- 3: C1-P2-C4-C5 -66°; P2-C4-C6-N7 90°; C6-N7-O8-H24 178°; P2-C4-C9-N10 -12° | 1.20
- 4: C1-P2-C4-C5 -63°; P2-C4-C6-N7 169°; C6-N7-O8-H24 -179°; P2-C4-C9-N10 101° | 1.99
- 5: C1-P2-C4-C5 64°; P2-C4-C6-N7 165°; C6-N7-O8-H24 -177°; P2-C4-C9-N10 -69° | 2.32